**Deprotonation enthalpies (calculated, gas phase, 298.15 K, ±0.6 kcal/mol)**

CS(=O)(=O)c1ncc(S(=O)(=O)CNN)o1:

| ion formed | atom | deprotonation enthalpy (kcal/mol) |
| --- | --- | --- |
| [CH2-]S(=O)(=O)c1ncc(S(=O)(=O)CNN)o1 | C | 342.8 |
| CS(=O)(=O)c1ncc(S(=O)(=O)[CH-]NN)o1 | C | 346.8 |

N#CC1CCCC1C(F)(F)F:

| ion formed | atom | deprotonation enthalpy (kcal/mol) |
| --- | --- | --- |
| N#C[C-]1CCCC1C(F)(F)F | C | 363.8 |

COS(=O)(=O)c1cccc(N)c1:

| ion formed | atom | deprotonation enthalpy (kcal/mol) |
| --- | --- | --- |
| COS(=O)(=O)c1cccc([NH-])c1 | N | 352.5 |

FC(F)N1c2ccccc2NC1F:

| ion formed | atom | deprotonation enthalpy (kcal/mol) |
| --- | --- | --- |
| FC(F)N1c2ccccc2[N-]C1F | N | 343.5 |

CC(C)(C)n1c(CCO)cc(C=O)c1CCO:

| ion formed | atom | deprotonation enthalpy (kcal/mol) |
| --- | --- | --- |
| CC(C)(C)n1c(CC[O-])cc(C=O)c1CCO | O | 360.3 |
| CC(C)(C)n1c(CCO)cc(C=O)c1CC[O-] | O | 365.9 |

CC(C)(C)CNc1cccc(Cl)c1:

| ion formed | atom | deprotonation enthalpy (kcal/mol) |
| --- | --- | --- |
| CC(C)(C)C[N-]c1cccc(Cl)c1 | N | 354.1 |

CCOB(O)O:

| ion formed | atom | deprotonation enthalpy (kcal/mol) |
| --- | --- | --- |
| CCOB([O-])O | O | 358.8 |